# Bonds broken and formed, calculated (isolated molecules, 298.15 K, bond dissociation enthalpies in kJ/mol, from a machine-learned potential, ±2 kJ/mol)

COCOC(=O)NCCl + hydrogen bromide, Br -> O=C(NCCl)OCBr + methanol, CO: ΔH 17.1 kJ/mol
  broken: C-O in COCOC(=O)NCCl 376.8, Br-H in hydrogen bromide, Br 364.7
  formed: C-Br in O=C(NCCl)OCBr 286.3, O-H in methanol, CO 438.1

O=C(F)CC(F)(F)F + ammonia, N -> NF + O=CCC(F)(F)F: ΔH 279.3 kJ/mol
  broken: F-C in O=C(F)CC(F)(F)F 499.0, N-H in ammonia, N 448.6
  formed: F-N in NF 291.8, C-H in O=CCC(F)(F)F 376.5